**Calculated conformers (gas phase, atoms numbered as in the SMILES, hydrogens last, machine-learned potential, ±0.4 kJ/mol)**

CCOc1cnn(CF)n1

{"conformer": "1", "shape": "C1-C2-O3-C4 180°; C2-O3-C4-C5 178°; N6-N7-C8-F9 -88°", "relative_energy_kj_per_mol": 0.00}
{"conformer": "2", "shape": "C1-C2-O3-C4 80°; C2-O3-C4-C5 179°; N6-N7-C8-F9 -88°", "relative_energy_kj_per_mol": 2.54}
{"conformer": "3", "shape": "C1-C2-O3-C4 -179°; C2-O3-C4-C5 1°; N6-N7-C8-F9 -88°", "relative_energy_kj_per_mol": 10.18}
{"conformer": "4", "shape": "C1-C2-O3-C4 -79°; C2-O3-C4-C5 -1°; N6-N7-C8-F9 -86°", "relative_energy_kj_per_mol": 13.91}

NCc1cnc(/C=N\O)nc1

{"conformer": "1", "shape": "H12-N1-C2-C3 -70°; N1-C2-C3-C4 -46°; N5-C6-C7-N8 0°; C7-N8-O9-H18 0°; hydrogen bond O9-H···N5 1.76 Å", "relative_energy_kj_per_mol": 0.00}
{"conformer": "2", "shape": "H12-N1-C2-C3 58°; N1-C2-C3-C4 -90°; N5-C6-C7-N8 1°; C7-N8-O9-H18 0°; hydrogen bond O9-H···N5 1.76 Å", "relative_energy_kj_per_mol": 3.28}
{"conformer": "3", "shape": "H12-N1-C2-C3 -66°; N1-C2-C3-C4 131°; N5-C6-C7-N8 1°; C7-N8-O9-H18 180°", "relative_energy_kj_per_mol": 21.28}
{"conformer": "4", "shape": "H12-N1-C2-C3 -176°; N1-C2-C3-C4 -131°; N5-C6-C7-N8 -179°; C7-N8-O9-H18 180°", "relative_energy_kj_per_mol": 21.72}
{"conformer": "5", "shape": "H12-N1-C2-C3 58°; N1-C2-C3-C4 -88°; N5-C6-C7-N8 2°; C7-N8-O9-H18 -180°", "relative_energy_kj_per_mol": 22.99}